Distorted molecules: calculated positions (Å), displacements from the relaxed shape (Å), forces (kJ/mol/Å, ±0.9) and work on the way back, half of force times distance (kJ/mol); atoms in the order of the SMILES, hydrogens last

# O=C(/C=C\[C@H]1CO1)CF

atom x y z dx dy dz Fx Fy Fz work
O1 0.567 -0.913 -1.404 0.058 0.049 0.036 -229.2 384.7 -194.2 0.7
C2 -0.035 0.232 -1.602 -0.034 0.090 -0.137 334.7 -407.6 763.5 76.3
C3 -0.237 1.063 -0.310 0.070 0.113 -0.038 13.3 -469.4 -7.7 25.9
C4 -0.284 0.447 0.929 0.004 -0.021 -0.053 -11.0 261.0 -6.3 2.6
C5 0.024 -0.926 1.324 0.021 -0.019 -0.087 -71.9 169.8 39.6 4.1
C6 0.688 -0.988 2.574 -0.156 0.123 -0.025 510.0 -724.1 22.1 84.6
O7 -0.580 -1.188 2.660 -0.013 0.058 -0.027 -419.9 -16.4 -32.4 -2.7
C8 -0.394 0.758 -2.835 -0.056 0.041 -0.006 17.6 -294.1 -525.1 4.9
F9 -1.045 1.897 -2.842 -0.125 -0.070 -0.088 -50.8 234.2 34.6 6.5
H10 -0.626 1.976 -0.482 -0.046 -0.004 -0.043 -82.7 308.8 3.4 -1.2
H11 -0.483 1.137 1.873 0.053 -0.003 0.076 22.9 -142.9 -208.3 7.1
H12 0.113 -1.736 0.687 0.145 -0.044 0.016 -23.7 -113.1 -111.2 0.1
H13 1.187 -0.272 3.016 -0.067 -0.024 -0.093 186.1 397.1 213.0 20.9
H14 1.383 -2.097 2.817 -0.023 -0.065 0.134 -162.6 294.2 -89.1 13.7
H15 -1.139 -0.002 -3.317 -0.114 -0.040 0.013 159.3 84.0 45.0 10.5
H16 0.616 0.756 -3.434 0.036 -0.038 -0.024 -192.6 33.9 53.3 4.8

Sum of the work: 258.8 kJ/mol. Energy above the relaxed shape: 272.9 kJ/mol

# C#CC/C(=N/O)c1cccs1

atom x y z dx dy dz Fx Fy Fz work
C1 -2.857 -1.418 -0.750 0.000 0.000 0.000 -1.3 1.4 -0.6 0.0
C2 -1.895 -0.879 -1.236 0.000 0.000 0.000 1.6 -1.0 3.2 0.0
C3 -0.730 -0.216 -1.820 0.000 0.000 0.000 1.8 -3.5 2.1 0.0
C4 -0.103 0.800 -0.892 0.000 0.000 0.000 -16.1 -48.2 -20.8 0.0
N5 -0.231 2.011 -1.304 0.000 0.000 0.000 11.5 -8.1 23.8 0.0
O6 0.359 2.926 -0.430 0.000 0.000 0.000 -1.3 3.0 -4.0 0.0
C7 0.568 0.324 0.308 0.000 0.000 0.000 -34.9 812.0 -159.6 0.0
C8 0.810 -0.766 0.835 0.130 0.240 0.174 -642.2 -1292.6 -887.7 274.1
C9 1.392 -1.206 1.864 0.000 0.000 0.000 384.5 -23.9 638.4 0.0
C10 1.812 -0.025 2.413 0.000 0.000 0.000 96.1 95.6 151.6 0.0
S11 1.350 1.324 1.482 0.000 0.000 0.000 74.2 182.2 101.8 0.0
H12 -3.707 -1.887 -0.321 0.000 0.000 0.000 1.1 0.1 -0.7 0.0
H13 -1.027 0.314 -2.723 0.000 0.000 0.000 0.6 2.1 -0.4 0.0
H14 0.013 -0.964 -2.101 0.000 0.000 0.000 -0.9 -0.9 2.8 0.0
H15 0.181 3.766 -0.859 0.000 0.000 0.000 0.6 1.0 0.6 0.0
H16 0.246 -1.806 0.082 0.000 0.000 0.000 144.0 261.0 184.7 0.0
H17 1.580 -2.173 2.302 0.000 0.000 0.000 -26.0 -0.9 -43.8 0.0
H18 2.371 0.117 3.322 0.000 0.000 0.000 6.5 20.7 8.7 0.0

Sum of the work: 274.1 kJ/mol. Energy above the relaxed shape: 309.3 kJ/mol

# O=P(O)(O)O/C=C\C1CCC1

atom x y z dx dy dz Fx Fy Fz work
O1 -1.313 3.842 -0.822 -0.051 -0.027 0.007 68.9 -82.2 64.8 0.4
P2 -0.544 3.192 0.255 -0.017 -0.042 0.009 -53.1 435.5 -300.2 10.0
O3 -1.048 3.614 1.633 -0.014 0.011 -0.072 -7.8 31.7 254.2 8.9
O4 0.987 3.524 0.336 -0.031 -0.002 -0.025 117.6 193.4 -23.2 1.7
O5 -0.527 1.706 0.216 0.015 0.042 0.041 -42.0 -340.6 -181.8 11.2
C6 0.079 0.872 1.081 0.054 0.001 -0.084 9.9 173.5 431.1 17.8
C7 0.275 -0.416 0.949 -0.002 -0.003 0.011 -29.2 -11.4 -183.6 1.0
C8 0.043 -1.121 -0.355 0.005 0.016 -0.020 -169.7 179.2 111.8 0.1
C9 -0.743 -2.404 -0.315 0.008 0.068 -0.023 -54.7 -195.0 301.5 10.3
C10 0.159 -3.012 -1.325 -0.036 0.002 0.059 127.9 26.7 -299.3 11.1
C11 1.168 -1.840 -0.930 -0.043 0.091 0.034 134.0 -368.5 20.3 19.3
H12 -1.977 3.794 1.714 -0.014 -0.052 0.024 -40.6 9.3 -17.7 0.2
H13 1.253 4.488 0.178 0.021 0.041 -0.012 -86.8 -211.8 31.9 5.4
H14 0.192 1.421 2.094 -0.017 0.053 -0.012 21.3 -123.4 -153.6 2.5
H15 0.666 -0.959 1.776 -0.032 0.011 0.009 27.7 -28.3 43.9 0.4
H16 -0.454 -0.465 -1.081 -0.054 0.005 -0.005 34.0 12.6 16.8 0.9
H17 -1.786 -2.412 -0.518 0.032 0.020 -0.021 -90.1 22.2 -12.8 1.1
H18 -0.608 -2.944 0.705 -0.021 0.037 0.047 -16.1 88.8 -140.6 1.5
H19 0.544 -4.063 -1.279 0.041 -0.008 0.042 -59.4 91.8 8.8 1.4
H20 -0.237 -2.787 -2.403 -0.037 0.031 -0.024 66.3 -58.1 175.2 4.2
H21 1.773 -1.473 -1.692 -0.024 -0.037 0.042 85.4 102.0 -120.4 5.4
H22 1.844 -2.280 -0.159 -0.037 0.022 0.028 -43.9 52.6 -26.9 -1.0

Sum of the work: 114.0 kJ/mol. Energy above the relaxed shape: 113.9 kJ/mol

# Nc1ccc(/C=C/C=C\Oc2ccccc2)cc1

atom x y z dx dy dz Fx Fy Fz work
N1 0.596 5.152 4.031 -0.009 -0.001 -0.007 -19.0 50.1 31.6 0.1
C2 0.769 3.886 3.524 -0.021 -0.002 0.047 64.7 -67.2 -83.0 2.6
C3 -0.055 3.418 2.514 0.029 0.003 0.022 -159.2 -90.5 -152.3 4.1
C4 0.133 2.167 1.864 0.006 -0.020 -0.027 107.3 177.2 200.8 4.2
C5 1.228 1.381 2.246 0.010 0.000 0.005 -74.9 -91.3 -115.3 0.7
C6 1.484 0.061 1.633 0.003 -0.019 -0.004 51.0 122.6 108.8 1.3
C7 0.748 -0.501 0.690 0.003 0.034 -0.001 -6.9 -161.0 -106.9 2.7
C8 1.115 -1.807 0.131 0.020 0.020 -0.015 58.2 -24.4 55.9 0.1
C9 0.400 -2.486 -0.769 0.020 -0.005 0.008 -136.1 65.8 -72.3 1.8
O10 -0.832 -1.983 -1.233 -0.016 0.006 -0.009 90.6 -48.8 -16.7 0.8
C11 -1.208 -2.346 -2.540 -0.010 -0.022 -0.041 25.6 82.1 229.5 5.7
C12 -2.588 -2.330 -2.705 -0.023 -0.010 0.049 127.6 -119.5 -482.2 12.7
C13 -3.045 -2.632 -4.037 -0.022 -0.015 -0.008 196.1 34.5 180.3 3.1
C14 -2.110 -2.936 -5.054 0.013 -0.012 -0.006 -236.7 30.3 63.8 1.9
C15 -0.790 -2.909 -4.787 -0.029 0.012 -0.006 242.3 22.6 53.7 3.5
C16 -0.266 -2.579 -3.522 0.021 0.037 -0.015 -247.1 -55.8 -66.9 3.1
C17 2.077 1.856 3.211 -0.009 -0.013 -0.011 -16.4 129.3 82.2 1.2
C18 1.876 3.092 3.831 -0.006 -0.007 -0.002 32.6 1.1 77.1 0.2
H19 -0.352 5.494 4.003 -0.004 0.018 -0.023 5.7 -4.2 -0.1 0.0
H20 1.007 5.284 4.933 -0.010 0.018 -0.016 10.1 13.7 28.9 0.2
H21 -0.937 4.014 2.189 -0.005 -0.006 -0.010 74.7 -33.0 34.4 0.3
H22 -0.542 1.859 1.122 0.029 0.007 -0.014 -72.7 -30.3 -79.4 0.6
H23 2.369 -0.442 2.018 0.000 -0.011 0.018 -8.8 -10.1 -15.8 0.1
H24 -0.147 -0.068 0.280 0.004 0.002 -0.020 -12.2 26.3 2.3 0.0
H25 2.027 -2.313 0.515 0.038 0.002 0.006 -69.6 47.3 -30.9 1.4
H26 0.631 -3.438 -1.210 -0.035 0.009 -0.037 34.1 -21.9 16.8 1.0
H27 -3.239 -2.066 -1.970 0.008 0.019 -0.021 -143.4 54.8 197.4 2.1
H28 -4.078 -2.596 -4.224 0.007 0.018 0.004 -107.5 -7.2 -35.6 0.5
H29 -2.507 -3.151 -6.024 -0.024 0.007 0.015 12.6 -12.6 -39.0 0.5
H30 -0.054 -3.096 -5.544 0.001 0.050 0.023 0.3 -16.2 -43.4 0.9
H31 0.752 -2.580 -3.298 -0.022 0.004 0.013 133.4 12.8 10.7 1.4
H32 2.898 1.275 3.535 -0.040 0.005 0.020 74.0 -54.9 15.6 1.5
H33 2.566 3.428 4.623 -0.008 -0.021 0.037 -30.2 -21.3 -49.8 0.6

Sum of the work: 60.8 kJ/mol. Energy above the relaxed shape: 60.9 kJ/mol

# O=C[C@H](/C=C\CCO)C1CC1

atom x y z dx dy dz Fx Fy Fz work
O1 0.705 -2.168 0.088 -0.010 0.005 0.017 24.2 -14.5 3.0 0.1
C2 1.190 -1.065 -0.019 0.010 -0.004 0.012 -89.4 8.9 -19.6 0.6
C3 0.509 0.187 0.495 -0.016 0.000 -0.014 127.4 -24.5 58.5 1.4
C4 0.046 0.990 -0.641 0.012 -0.013 0.026 -46.8 108.3 -185.6 3.4
C5 -1.036 0.710 -1.392 0.007 -0.006 0.010 16.1 81.2 -50.4 0.4
C6 -1.972 -0.436 -1.206 -0.007 0.009 -0.001 39.8 -71.4 25.0 0.5
C7 -1.906 -1.440 -2.411 0.030 -0.021 -0.030 -188.5 58.8 127.5 5.4
O8 -0.663 -1.984 -2.600 -0.003 -0.004 0.009 94.4 -46.3 -34.0 0.2
C9 1.541 0.939 1.310 0.031 -0.019 -0.043 -301.1 -68.8 323.0 11.0
C10 1.714 0.527 2.786 -0.026 -0.016 0.010 250.1 162.7 -88.1 5.0
C11 1.020 1.808 2.471 0.026 -0.005 -0.001 -111.9 -48.4 -55.3 1.3
H12 2.112 -0.891 -0.584 -0.021 0.008 -0.018 30.9 -7.3 -1.5 0.3
H13 -0.333 -0.118 1.096 -0.022 0.018 -0.036 -10.4 -13.9 39.7 0.7
H14 0.650 1.865 -0.960 0.016 -0.002 -0.029 -32.6 -63.3 38.5 0.8
H15 -1.254 1.393 -2.251 0.023 0.022 -0.017 17.3 -61.9 77.4 1.1
H16 -3.000 -0.067 -1.105 -0.009 0.014 0.000 12.2 -13.0 -7.3 0.1
H17 -1.706 -0.985 -0.262 0.019 0.005 0.030 -35.7 33.9 -84.5 1.5
H18 -2.714 -2.186 -2.225 -0.030 0.014 -0.009 58.6 9.2 -7.5 0.8
H19 -2.219 -0.928 -3.318 -0.019 -0.029 -0.015 30.2 11.2 -14.9 0.3
H20 -0.360 -2.430 -1.802 0.008 -0.016 0.001 -13.2 7.2 -0.1 0.1
H21 2.333 1.339 0.828 -0.036 -0.001 0.014 239.2 88.0 -150.8 5.4
H22 1.166 -0.283 3.125 -0.004 0.015 -0.019 -94.1 -129.1 52.3 1.3
H23 2.753 0.605 3.200 0.014 -0.021 0.024 -114.3 -14.6 -40.3 1.1
H24 1.482 2.753 2.674 -0.007 0.001 0.009 30.9 10.9 3.4 0.1
H25 -0.076 1.828 2.596 -0.002 0.008 -0.038 66.8 -3.2 -8.4 -0.1

Sum of the work: 42.9 kJ/mol. Energy above the relaxed shape: 42.1 kJ/mol